## Acidities of C=C(C)C=CC(=C)N, computed (isolated molecules, 298.15 K, ±1.9 kJ/mol)

ion formed	atom	deprotonation enthalpy (kJ/mol)
C=C(C)C=CC(=C)[NH-]	N	1545